Calculated positions (Å), a molecule relaxed and distorted. Atoms in the order of the SMILES, hydrogens last

C=C[C@H]1CC[C@@H](C2CC2)C1=O

Relaxed:
25
positions
C 0.940 -2.238 -1.967
C 0.055 -2.190 -0.973
C 0.276 -1.505 0.338
C 1.489 -0.593 0.490
C 1.085 0.355 1.628
C -0.391 0.670 1.356
C -0.556 1.833 0.395
C -0.593 1.645 -1.100
C -1.832 2.062 -0.357
C -0.911 -0.623 0.738
O -2.071 -0.919 0.588
H 0.707 -2.748 -2.891
H 1.916 -1.780 -1.888
H -0.914 -2.661 -1.088
H 0.309 -2.270 1.126
H 1.641 -0.023 -0.427
H 2.406 -1.140 0.703
H 1.699 1.254 1.662
H 1.187 -0.156 2.587
H -0.955 0.880 2.266
H -0.048 2.727 0.736
H -0.569 0.639 -1.495
H -0.090 2.379 -1.711
H -2.609 1.321 -0.248
H -2.172 3.081 -0.467

2.534 eV higher:
25
positions
C 1.032 -2.237 -2.000
C 0.062 -2.151 -0.941
C 0.282 -1.458 0.298
C 1.469 -0.596 0.482
C 1.111 0.394 1.610
C -0.409 0.701 1.362
C -0.559 1.802 0.399
C -0.684 1.753 -1.077
C -1.909 2.143 -0.397
C -0.838 -0.602 0.839
O -2.097 -0.965 0.623
H 0.625 -2.737 -2.861
H 1.847 -1.775 -1.915
H -0.870 -2.630 -1.029
H 0.246 -2.297 1.048
H 1.676 -0.005 -0.460
H 2.349 -1.101 0.669
H 1.751 1.299 1.686
H 1.179 -0.153 2.559
H -0.965 0.888 2.246
H -0.053 2.703 0.774
H -0.570 0.625 -1.490
H -0.054 2.353 -1.772
H -2.603 1.248 -0.228
H -2.239 3.068 -0.478